## Geometry and vibrations (calculated, isolated molecules, Å, at the energy minimum)

### C/C(S)=C/CCO, C5H10OS

17
C/C(S)=C/CCO
H -0.6873 -1.9498 -1.3769
C -0.1401 1.1283 0.0938
S 1.5858 1.5143 0.1158
C -1.0627 2.2074 -0.3813
H 1.4908 -1.4348 -0.8665
H 1.4346 2.8373 0.0028
H -1.6212 -0.2816 0.4072
H 1.1892 -0.7860 1.4813
O -0.1845 -2.6529 -0.9599
C 0.8595 -2.0466 -0.2152
H -2.0936 1.8594 -0.3585
H -0.9825 3.0893 0.2560
H -0.8154 2.5116 -1.3984
H 1.4647 -2.8655 0.1688
C -0.5564 -0.0876 0.4694
C 0.3341 -1.1985 0.9382
H -0.2150 -1.8443 1.6234

Frequencies (harmonic, cm-1): 41, 96, 130, 165, 208, 236, 309, 330, 352, 447, 499, 571, 626, 819, 860, 894, 944, 1000, 1062, 1069, 1083, 1122, 1163, 1210, 1260, 1329, 1369, 1391, 1415, 1422, 1484, 1486, 1499, 1515, 1692, 2713, 3018, 3031, 3032, 3092, 3099, 3109, 3127, 3156, 3831
Zero-point energy: 89.1 kcal/mol
Entropy at 298.15 K (vibrations below 60 cm^-1 counted as 60): 392.0 J/(mol K)
Rotational constants (GHz): 3.374, 1.226, 1.034

### CCO[C@H]1CCCC[C@H]1[C@H](C)[C@H]1CCCC[C@H]2NCC[C@H]12, C19H35NO

56
CCO[C@H]1CCCC[C@H]1[C@H](C)[C@H]1CCCC[C@H]2NCC[C@H]12
C -0.6829 1.9107 2.6006
H -2.9916 -0.1374 -3.0610
H 4.0983 -0.2541 -2.1502
C -0.2144 0.2873 -0.9413
H -2.0410 1.3549 -1.3760
H 0.4080 -2.5638 1.1316
H -2.1985 -0.0167 5.0487
H 0.1590 -2.6923 2.8776
H 0.4782 -2.1978 -4.3017
H -1.2682 -1.1085 1.0203
C -1.2862 -1.4306 -3.3268
C -1.9097 -0.0963 -2.9200
C -1.5983 1.6376 3.7895
H -1.2146 3.0366 -0.3688
N 2.4276 -0.5418 -3.4601
H 2.9076 -1.3838 -3.7412
H -2.6307 1.8736 3.5109
H 2.4739 -3.3705 2.2758
C 2.2000 -2.3169 2.3066
C -0.9412 -0.4669 1.8470
C -0.0452 1.2863 0.2258
H 0.6280 1.2426 -2.7201
C -1.6584 0.3372 -1.4774
H 0.3575 1.7521 2.8983
H 2.7478 -1.7905 1.5265
H 1.2382 -1.6496 -2.0688
H -0.7777 2.9545 2.3026
O 0.4176 -0.7722 2.1422
H 2.4973 -1.9081 3.2705
H -1.3369 2.2956 4.6199
H -0.0408 -0.7091 -0.5216
C 0.7131 -2.1523 2.1026
C 0.8757 0.4444 -2.0124
C 0.1325 -1.2615 -3.8544
H 0.3327 2.8916 -1.1955
H -2.8838 -0.5570 2.7239
H 0.9634 1.1490 0.6170
H -1.7872 -1.7803 3.3336
C -0.9899 0.9987 1.4076
H 0.2767 3.4247 0.4744
H 2.4119 0.0484 -0.5666
H 3.6190 1.1546 -3.0909
C 3.2380 0.2857 -2.5525
H -1.3011 -2.1271 -2.4820
C -0.1724 2.7394 -0.2420
C -1.5186 0.1791 4.2182
C -1.8516 -0.7301 3.0437
H 2.4318 1.7232 -1.1056
H 0.1359 -0.5149 -4.6522
H -1.8922 -1.8872 -4.1110
C 1.1485 -0.8372 -2.8118
C 2.2756 0.6979 -1.4353
H -2.0228 1.1940 1.0930
H -1.5480 0.6748 -3.6053
H -0.5073 -0.0416 4.5674
H -2.2826 -0.2784 -0.8232

Frequencies (harmonic, cm-1): 22, 33, 43, 52, 59, 69, 100, 117, 130, 152, 170, 183, 190, 211, 233, 255, 262, 276, 294, 305, 329, 348, 364, 370, 377, 432, 446, 466, 497, 508, 547, 555, 579, 617, 624, 668, 767, 785, 798, 820, 823, 829, 853, 861, 877, 883, 898, 916, 922, 935, 950, 963, 970, 983, 1003, 1006, 1019, 1037, 1049, 1057, 1072, 1075, 1078, 1093, 1103, 1108, 1112, 1128, 1138, 1152, 1156, 1164, 1168, 1177, 1189, 1193, 1201, 1222, 1226, 1234, 1250, 1262, 1269, 1282, 1291, 1292, 1303, 1306, 1308, 1330, 1334, 1347, 1354, 1356, 1359, 1367, 1371, 1374, 1380, 1383, 1389, 1392, 1396, 1397, 1401, 1407, 1410, 1415, 1418, 1428, 1443, 1448, 1484, 1487, 1489, 1491, 1493, 1494, 1497, 1498, 1504, 1507, 1507, 1510, 1517, 1532, 1539, 2897, 2974, 2993, 3001, 3010, 3011, 3014, 3018, 3018, 3020, 3021, 3023, 3026, 3028, 3032, 3035, 3035, 3036, 3045, 3057, 3059, 3066, 3071, 3071, 3073, 3073, 3074, 3083, 3091, 3106, 3110, 3120, 3125, 3130, 3559
Zero-point energy: 327.4 kcal/mol
Entropy at 298.15 K (vibrations below 60 cm^-1 counted as 60): 635.1 J/(mol K)
Rotational constants (GHz): 0.453, 0.198, 0.183

### O=Cc1ccccc1C#C[N+](=O)[O-], C9H5NO3

18
O=Cc1ccccc1C#C[N+](=O)[O-]
C 1.4128 0.8007 1.4791
O 1.6553 1.4209 2.4885
O 2.4228 -2.4247 -3.3569
C -2.5782 0.2928 0.0329
O 3.8906 -1.6371 -1.9446
N 2.7498 -1.8001 -2.3569
H -0.8188 1.7251 2.5629
C -1.0357 1.1711 1.6606
H -3.5893 0.1699 -0.3269
H 2.2187 0.3393 0.8886
C 1.7240 -1.2159 -1.6137
C 0.0323 0.6136 0.9622
C -1.5261 -0.2698 -0.6731
C -0.2139 -0.1133 -0.2134
H -3.1575 1.4493 1.7478
H -1.7043 -0.8318 -1.5781
C 0.8520 -0.7035 -0.9595
C -2.3343 1.0136 1.2007

Frequencies (harmonic, cm-1): 27, 48, 67, 104, 156, 160, 220, 224, 318, 368, 405, 452, 547, 554, 599, 622, 649, 731, 736, 781, 789, 837, 904, 968, 986, 1016, 1025, 1057, 1114, 1178, 1217, 1255, 1299, 1330, 1376, 1424, 1486, 1518, 1570, 1615, 1642, 1752, 2298, 2985, 3194, 3203, 3211, 3217
Zero-point energy: 76.1 kcal/mol
Entropy at 298.15 K (vibrations below 60 cm^-1 counted as 60): 448.6 J/(mol K)
Rotational constants (GHz): 1.421, 0.433, 0.332

### CO[C@]1(Cl)CCS[C@H](C)[C@@H]1OC(F)(F)F, C8H12ClF3O2S

27
CO[C@]1(Cl)CCS[C@H](C)[C@@H]1OC(F)(F)F
H 2.2052 -0.6291 -3.1316
H 1.9056 -1.9608 1.2006
H 0.7127 0.7923 1.8046
C -2.1538 -0.1761 2.4040
S 2.5282 -0.1987 -0.3072
H -1.5630 0.3909 3.1224
H -1.0598 -0.3393 -1.3294
O -1.6975 0.0356 1.0752
C -0.5050 -0.5462 0.7203
O -0.1067 1.3755 -0.6426
C 1.0769 -0.6251 -1.3040
H 2.7316 -0.6205 1.9932
C -1.0137 2.0861 -1.3285
H 0.9763 -1.7097 -1.3057
F -0.9761 1.8284 -2.6443
H 0.3541 -0.7130 2.6688
C 1.9630 -0.8754 1.2656
F -0.7368 3.3666 -1.1520
F -2.2695 1.8699 -0.9435
Cl -0.7535 -2.3652 0.5909
H 0.4696 -0.3774 -3.3584
H -2.1334 -1.2363 2.6570
C 1.3227 -0.1405 -2.7237
C -0.2086 -0.0573 -0.7074
H -3.1777 0.1811 2.4211
H 1.4804 0.9355 -2.7475
C 0.6288 -0.2914 1.7020

Frequencies (harmonic, cm-1): 30, 64, 91, 104, 120, 152, 179, 194, 212, 221, 251, 263, 274, 289, 324, 365, 401, 416, 446, 456, 476, 556, 592, 623, 635, 668, 691, 710, 741, 824, 890, 924, 942, 1003, 1011, 1033, 1047, 1072, 1115, 1147, 1175, 1184, 1188, 1193, 1207, 1236, 1259, 1278, 1301, 1303, 1313, 1345, 1362, 1384, 1409, 1420, 1470, 1475, 1479, 1498, 1510, 1512, 1517, 3038, 3049, 3051, 3067, 3078, 3086, 3107, 3114, 3124, 3129, 3140, 3162
Zero-point energy: 128.3 kcal/mol
Entropy at 298.15 K (vibrations below 60 cm^-1 counted as 60): 514.5 J/(mol K)
Rotational constants (GHz): 0.595, 0.442, 0.327